Vibrations, computed (isolated molecules, harmonic)

C[C@@H]1CC[C@@H](/N=C/[C@H]2CCc3ncnnc3C2)CC1, C15H22N4:

Frequencies (harmonic, cm-1): 20, 32, 40, 68, 89, 109, 119, 191, 213, 220, 241, 274, 281, 296, 318, 367, 383, 400, 415, 427, 454, 469, 499, 518, 532, 556, 602, 637, 717, 755, 775, 793, 799, 836, 877, 886, 899, 904, 936, 949, 960, 968, 971, 983, 1006, 1032, 1039, 1050, 1067, 1077, 1087, 1098, 1129, 1132, 1137, 1145, 1171, 1190, 1199, 1208, 1241, 1249, 1264, 1272, 1284, 1287, 1302, 1312, 1334, 1335, 1339, 1340, 1368, 1372, 1379, 1384, 1384, 1388, 1407, 1414, 1420, 1420, 1455, 1474, 1477, 1484, 1491, 1496, 1502, 1504, 1506, 1507, 1572, 1587, 1722, 2935, 2979, 2997, 2999, 3006, 3014, 3026, 3030, 3032, 3033, 3035, 3056, 3065, 3068, 3078, 3082, 3084, 3099, 3100, 3108, 3114, 3205
Zero-point energy: 224.4 kcal/mol
Entropy at 298.15 K (vibrations below 60 cm^-1 counted as 60): 552.7 J/(mol K)
Rotational constants (GHz): 1.229, 0.124, 0.119

CC(=O)c1coc(S(C)(=O)=O)n1, C6H7NO4S:

Frequencies (harmonic, cm-1): 19, 57, 99, 101, 125, 185, 197, 200, 272, 311, 319, 385, 400, 503, 532, 546, 576, 639, 665, 726, 784, 840, 944, 952, 981, 990, 1003, 1047, 1131, 1144, 1188, 1232, 1319, 1328, 1359, 1399, 1402, 1452, 1457, 1468, 1477, 1563, 1606, 1758, 3052, 3069, 3123, 3174, 3174, 3194, 3310
Zero-point energy: 84.0 kcal/mol
Entropy at 298.15 K (vibrations below 60 cm^-1 counted as 60): 456.4 J/(mol K)
Rotational constants (GHz): 2.031, 0.461, 0.407

CN(C)[C@H]1CCN(C(C)(C)C)C(=O)C1, C11H22N2O:

Frequencies (harmonic, cm-1): 37, 46, 68, 122, 157, 161, 200, 228, 238, 251, 255, 267, 298, 329, 350, 368, 380, 392, 438, 444, 451, 460, 492, 515, 556, 630, 667, 691, 825, 839, 913, 930, 941, 944, 950, 964, 1021, 1030, 1059, 1064, 1070, 1082, 1114, 1124, 1151, 1180, 1187, 1202, 1241, 1252, 1267, 1269, 1288, 1298, 1301, 1324, 1353, 1364, 1393, 1396, 1400, 1416, 1427, 1443, 1462, 1472, 1478, 1479, 1496, 1499, 1500, 1504, 1505, 1506, 1514, 1519, 1523, 1533, 1538, 1710, 2880, 2935, 2942, 2987, 3033, 3038, 3041, 3043, 3049, 3092, 3095, 3102, 3107, 3110, 3120, 3125, 3133, 3134, 3143, 3148, 3155, 3180
Zero-point energy: 204.9 kcal/mol
Entropy at 298.15 K (vibrations below 60 cm^-1 counted as 60): 507.4 J/(mol K)
Rotational constants (GHz): 1.485, 0.380, 0.331

COC(=O)c1cc(C(C)(C)C)ccn1, C11H15NO2:

Frequencies (harmonic, cm-1): 34, 40, 101, 113, 131, 164, 210, 216, 232, 268, 296, 316, 318, 330, 349, 383, 385, 437, 463, 516, 536, 604, 704, 746, 756, 801, 844, 873, 894, 943, 951, 958, 965, 995, 1012, 1028, 1049, 1055, 1131, 1134, 1181, 1186, 1227, 1238, 1247, 1284, 1301, 1325, 1347, 1402, 1402, 1432, 1444, 1483, 1488, 1491, 1495, 1497, 1506, 1508, 1514, 1514, 1528, 1602, 1647, 1770, 3031, 3031, 3035, 3064, 3107, 3108, 3111, 3114, 3118, 3120, 3145, 3172, 3181, 3212, 3215
Zero-point energy: 153.1 kcal/mol
Entropy at 298.15 K (vibrations below 60 cm^-1 counted as 60): 488.8 J/(mol K)
Rotational constants (GHz): 1.491, 0.373, 0.320

CC(=O)O[C@H](CC(F)(F)F)N=O, C5H6F3NO3:

Frequencies (harmonic, cm-1): 26, 54, 60, 85, 105, 123, 178, 195, 268, 312, 357, 374, 423, 480, 542, 570, 592, 646, 658, 792, 820, 859, 869, 959, 1010, 1059, 1072, 1166, 1170, 1198, 1251, 1258, 1300, 1322, 1379, 1412, 1430, 1474, 1480, 1487, 1620, 1826, 3069, 3082, 3089, 3145, 3146, 3187
Zero-point energy: 75.7 kcal/mol
Entropy at 298.15 K (vibrations below 60 cm^-1 counted as 60): 464.9 J/(mol K)
Rotational constants (GHz): 1.490, 0.588, 0.497

O=C(O)Cc1cccc(P(=O)(O)O)c1, C8H9O5P:

Frequencies (harmonic, cm-1): 20, 23, 29, 95, 110, 132, 184, 227, 247, 264, 302, 322, 343, 400, 412, 452, 466, 512, 517, 554, 591, 654, 671, 706, 735, 803, 864, 882, 922, 927, 938, 942, 969, 1002, 1016, 1032, 1045, 1114, 1151, 1157, 1195, 1214, 1248, 1313, 1318, 1324, 1350, 1406, 1459, 1471, 1520, 1632, 1653, 1823, 3050, 3114, 3185, 3186, 3194, 3208, 3773, 3834, 3845
Zero-point energy: 105.9 kcal/mol
Entropy at 298.15 K (vibrations below 60 cm^-1 counted as 60): 493.2 J/(mol K)
Rotational constants (GHz): 1.319, 0.299, 0.270